Geometry (computed, isolated molecules, Å, at the energy minimum)

29
C12H9F3N2O3
C -1.26 0.43 2.72
O 1.50 -0.48 -3.24
C 0.55 1.45 -3.77
C 1.12 0.83 -4.90
C 0.96 -0.24 3.35
F -3.48 -0.02 -0.89
O -0.70 0.36 5.00
H -2.26 0.76 2.99
H 1.69 -1.68 -1.62
C -0.92 0.26 1.39
F -2.07 -1.54 -0.30
H 1.26 -2.25 -0.08
H -0.03 1.52 -1.03
F -3.50 -0.81 1.11
C 0.36 -0.14 0.99
C 0.76 -0.32 -0.42
N 1.50 -1.46 -0.65
H 1.14 1.17 -5.92
H 0.04 0.17 5.58
C 1.28 -0.40 2.01
C 0.49 0.63 -1.35
C 0.81 0.58 -2.75
O -1.89 0.56 0.43
H 1.70 -0.44 4.11
H 0.02 2.38 -3.71
H 2.28 -0.72 1.73
C -2.72 -0.45 0.10
C -0.32 0.18 3.71
N 1.69 -0.32 -4.61

Structure: N/C(=C\c1ccno1)c1ccc(O)cc1OC(F)(F)F

23
C6H13N3O
N 1.45 -1.25 1.23
H -1.29 0.70 -1.18
C 0.81 1.59 0.14
O -1.80 -1.90 -1.00
H 1.56 -2.23 1.43
C -0.93 -1.00 0.85
H -0.44 3.05 -1.06
H 1.08 2.54 -1.81
H -2.68 -2.20 -1.24
H -1.83 -0.60 2.60
C 0.27 2.23 -1.15
H 0.07 1.64 0.94
C 0.75 0.23 -0.58
C 0.43 -1.05 0.19
H 1.78 1.93 0.52
H 2.35 -0.92 0.89
H 1.69 0.06 -1.12
N -2.02 -1.41 0.32
H -0.24 0.54 -2.59
H -0.13 -0.52 2.61
C -0.28 0.85 -1.55
H 0.40 -1.87 -0.53
N -0.99 -0.41 2.09

Structure: N/C(=N/O)[C@H](N)C1CCC1

23
C6H13N3O
H -2.38 0.66 0.17
H 0.01 2.95 0.36
H -1.96 -3.21 -0.08
C 0.62 2.06 0.54
H -2.35 -2.00 1.06
H 2.88 2.28 0.46
N -1.91 0.29 0.99
H -0.21 0.96 -1.15
H 0.70 1.90 1.62
C 2.01 1.98 -0.13
H -1.79 1.06 1.63
C 0.25 0.75 -0.18
C 1.76 0.48 -0.37
O -0.53 -3.05 -1.71
N -0.19 -1.76 -1.22
H -0.07 -0.48 1.52
H 2.02 2.53 -1.08
H 2.08 0.03 -1.30
C -0.60 -0.24 0.59
H 2.15 -0.12 0.46
N -1.65 -2.44 0.49
H -0.02 -3.10 -2.52
C -0.82 -1.54 -0.13

Structure: N/C(=N\O)[C@H](N)C1CCC1

25
C7H13N3OS
H 1.13 0.91 -2.92
H -1.53 0.82 -1.33
H -0.38 1.46 1.96
H 1.14 -2.58 1.14
H 0.07 -1.67 -1.93
N 0.61 -1.99 0.52
N 0.78 1.20 -0.86
C 0.80 -0.64 0.78
H -0.73 -0.56 -3.05
H -1.68 -0.53 2.26
C 1.02 0.30 -2.02
C -0.22 -0.64 -2.10
O 1.98 1.05 1.66
H -0.37 -2.25 0.44
C -0.92 1.14 1.07
H -2.94 0.59 1.75
C -2.01 0.11 1.45
H 1.65 1.48 -0.42
H -1.36 2.01 0.59
H 1.93 -0.29 -1.90
S -2.33 -0.97 -0.02
H 2.71 1.09 2.28
C -0.04 0.42 0.06
C -1.06 -0.09 -0.96
N 1.76 -0.36 1.58

Structure: N/C(=N/O)[C@]12CCS[C@@H]1CCN2

24
C5H8F3N7O
H 3.13 -1.91 -0.21
C -2.89 0.43 0.60
H 1.39 0.07 3.03
N 0.33 1.79 0.08
H -3.95 0.55 0.76
N -0.32 -2.41 -0.84
C -0.95 -0.40 0.27
H 1.80 -2.52 -1.07
C 0.70 2.08 -1.24
H -2.26 2.45 0.52
N -0.00 -1.41 0.12
N -2.26 -0.72 0.50
F 0.94 1.01 -2.01
C -0.79 0.96 0.23
N -2.04 1.47 0.48
N 2.21 -1.74 -0.58
H 1.13 1.47 0.62
O 0.86 -0.11 2.26
C 1.35 -1.21 0.35
H -1.08 -2.95 -0.45
F -0.28 2.76 -1.86
H -0.68 -1.95 -1.67
F 1.80 2.82 -1.24
N 1.87 -0.55 1.34

Structure: N/C(=N/O)N(N)c1nc[nH]c1NC(F)(F)F

33
C7H13BBrN5O5S
C 1.45 -3.07 -0.85
H -1.00 -0.07 0.28
O -1.52 1.65 -1.84
Br 3.39 -3.50 1.24
H -1.61 0.71 -1.96
N 2.23 -0.76 -2.17
C -2.48 1.44 1.92
H -5.00 1.38 0.37
S 0.25 -4.24 -0.21
C 0.85 0.94 0.69
N 1.49 0.50 -0.53
H -2.24 2.26 3.72
O 1.17 -1.77 -0.28
C 2.43 0.57 -2.39
H 2.91 0.95 -3.28
H 1.22 1.94 0.91
H 3.09 -4.44 -1.03
H 1.13 0.26 1.49
N 2.00 1.38 -1.45
H 3.55 -2.71 -1.10
O -1.15 1.27 1.84
N -2.92 1.78 3.16
B -1.16 2.00 -0.57
O -4.55 1.52 1.20
N -3.20 1.23 0.88
H 1.28 -3.02 -1.92
C 2.90 -3.45 -0.63
H -3.85 2.15 3.17
H 0.78 -4.30 1.02
O -1.07 3.31 -0.24
H -1.33 3.89 -0.96
C 1.63 -0.74 -1.00
C -0.67 0.95 0.52

Structure: N/C(=N\O)O[C@H](Cn1ncnc1O[C@H](S)CBr)B(O)O